## Computed enthalpies of homolysis (isolated molecules, 298.15 K, machine-learned potential, ±2 kJ/mol)

### COC(=O)C(O)C(=O)OCC#N

bond: radicals formed; enthalpy of homolysis (kJ/mol)
- C-O: methyl radical ([CH3]) + N#CCOC(=O)C(O)C([O])=O; 380.5
- C-O: methoxy radical (C[O]) + N#CCOC(=O)C(O)[C]=O; 424.0
- C-C: CO[C]=O + N#CCOC(=O)[CH]O; 311.6
- C-O: COC(=O)[CH]C(=O)OCC#N + hydroxyl radical ([OH]); 376.0
- C-C: COC(=O)[CH]O + N#CCO[C]=O; 318.4
- C-O: COC(=O)C(O)[C]=O + N#CC[O]; 416.5
- C-O: COC(=O)C(O)C([O])=O + [CH2]C#N; 324.7
- C-C: [CH2]OC(=O)C(O)C(=O)OC + [C]#N; 479.5
- C-H: [CH2]OC(=O)C(O)C(=O)OCC#N + hydrogen atom ([H]); 423.6
- C-H: COC(=O)[C](O)C(=O)OCC#N + hydrogen atom ([H]); 357.1
- O-H: COC(=O)C([O])C(=O)OCC#N + hydrogen atom ([H]); 468.2
- C-H: COC(=O)C(O)C(=O)O[CH]C#N + hydrogen atom ([H]); 382.6

### COC(=O)C(O)C(=O)OCC1CC1

- C-O: methyl radical ([CH3]) + [O]C(=O)C(O)C(=O)OCC1CC1; 369.7
- C-O: methoxy radical (C[O]) + O=[C]C(O)C(=O)OCC1CC1; 415.7
- C-C: CO[C]=O + O=C([CH]O)OCC1CC1; 311.3
- C-O: COC(=O)[CH]C(=O)OCC1CC1 + hydroxyl radical ([OH]); 376.3
- C-C: COC(=O)[CH]O + O=[C]OCC1CC1; 309.6
- C-O: COC(=O)C(O)[C]=O + [O]CC1CC1; 416.7
- C-O: COC(=O)C(O)C([O])=O + [CH2]C1CC1; 370.8
- C-C: [CH2]OC(=O)C(O)C(=O)OC + [CH]1CC1; 417.1
- C-H: [CH2]OC(=O)C(O)C(=O)OCC1CC1 + hydrogen atom ([H]); 419.3
- C-H: COC(=O)[C](O)C(=O)OCC1CC1 + hydrogen atom ([H]); 343.9
- O-H: COC(=O)C([O])C(=O)OCC1CC1 + hydrogen atom ([H]); 466.2
- C-H: COC(=O)C(O)C(=O)O[CH]C1CC1 + hydrogen atom ([H]); 406.2
- C-H: COC(=O)C(O)C(=O)OC[C]1CC1 + hydrogen atom ([H]); 449.2
- C-H: COC(=O)C(O)C(=O)OCC1[CH]C1 + hydrogen atom ([H]); 456.7

### COC(=O)C(O)C(=O)OCCl

- C-O: methyl radical ([CH3]) + [O]C(=O)C(O)C(=O)OCCl; 377.9
- C-O: methoxy radical (C[O]) + O=[C]C(O)C(=O)OCCl; 422.0
- C-C: CO[C]=O + O=C([CH]O)OCCl; 310.0
- C-O: COC(=O)[CH]C(=O)OCCl + hydroxyl radical ([OH]); 375.4
- C-C: COC(=O)[CH]O + O=[C]OCCl; 313.4
- C-O: COC(=O)C(O)[C]=O + [O]CCl; 400.7
- C-O: COC(=O)C(O)C([O])=O + [CH2]Cl; 365.2
- C-Cl: [CH2]OC(=O)C(O)C(=O)OC + chlorine atom ([Cl]); 346.3
- C-H: [CH2]OC(=O)C(O)C(=O)OCCl + hydrogen atom ([H]); 421.4
- C-H: COC(=O)[C](O)C(=O)OCCl + hydrogen atom ([H]); 346.1
- O-H: COC(=O)C([O])C(=O)OCCl + hydrogen atom ([H]); 469.6
- C-H: COC(=O)C(O)C(=O)O[CH]Cl + hydrogen atom ([H]); 415.5

### COC(=O)C(O)C(=O)OCF

- C-O: methyl radical ([CH3]) + [O]C(=O)C(O)C(=O)OCF; 375.9
- C-O: methoxy radical (C[O]) + O=[C]C(O)C(=O)OCF; 419.8
- C-C: CO[C]=O + O=C([CH]O)OCF; 307.9
- C-O: COC(=O)[CH]C(=O)OCF + hydroxyl radical ([OH]); 373.9
- C-C: COC(=O)[CH]O + O=[C]OCF; 308.6
- C-O: COC(=O)C(O)[C]=O + [O]CF; 391.1
- C-O: COC(=O)C(O)C([O])=O + [CH2]F; 395.6
- C-F: [CH2]OC(=O)C(O)C(=O)OC + fluorine atom ([F]); 480.6
- C-H: [CH2]OC(=O)C(O)C(=O)OCF + hydrogen atom ([H]); 420.6
- C-H: COC(=O)[C](O)C(=O)OCF + hydrogen atom ([H]); 341.6
- O-H: COC(=O)C([O])C(=O)OCF + hydrogen atom ([H]); 466.1
- C-H: COC(=O)C(O)C(=O)O[CH]F + hydrogen atom ([H]); 428.4

### COC(=O)C(O)C(=O)OCN

- C-O: methyl radical ([CH3]) + NCOC(=O)C(O)C([O])=O; 370.3
- C-O: methoxy radical (C[O]) + NCOC(=O)C(O)[C]=O; 416.0
- C-C: CO[C]=O + NCOC(=O)[CH]O; 311.4
- C-O: COC(=O)[CH]C(=O)OCN + hydroxyl radical ([OH]); 369.6
- C-C: COC(=O)[CH]O + NCO[C]=O; 305.7
- C-O: COC(=O)C(O)[C]=O + NC[O]; 414.5
- C-O: COC(=O)C(O)C([O])=O + [CH2]N; 371.6
- C-N: [CH2]OC(=O)C(O)C(=O)OC + amino radical ([NH2]); 382.5
- C-H: [CH2]OC(=O)C(O)C(=O)OCN + hydrogen atom ([H]); 417.1
- C-H: COC(=O)[C](O)C(=O)OCN + hydrogen atom ([H]); 342.2
- O-H: COC(=O)C([O])C(=O)OCN + hydrogen atom ([H]); 464.3
- C-H: COC(=O)C(O)C(=O)O[CH]N + hydrogen atom ([H]); 408.0
- N-H: COC(=O)C(O)C(=O)OC[NH] + hydrogen atom ([H]); 434.6

### COC(=O)C(O)C(=O)OCN(C)C

- C-O: methyl radical ([CH3]) + CN(C)COC(=O)C(O)C([O])=O; 369.8
- C-O: methoxy radical (C[O]) + CN(C)COC(=O)C(O)[C]=O; 416.6
- C-C: CO[C]=O + CN(C)COC(=O)[CH]O; 316.6
- C-O: COC(=O)[CH]C(=O)OCN(C)C + hydroxyl radical ([OH]); 377.7
- C-C: COC(=O)[CH]O + CN(C)CO[C]=O; 307.1
- C-O: COC(=O)C(O)[C]=O + CN(C)C[O]; 421.0
- C-O: COC(=O)C(O)C([O])=O + [CH2]N(C)C; 368.7
- C-N: [CH2]OC(=O)C(O)C(=O)OC + C[N]C; 357.9
- C-N: C[N]COC(=O)C(O)C(=O)OC + methyl radical ([CH3]); 350.1
- C-H: [CH2]OC(=O)C(O)C(=O)OCN(C)C + hydrogen atom ([H]); 416.8
- C-H: COC(=O)[C](O)C(=O)OCN(C)C + hydrogen atom ([H]); 348.6
- O-H: COC(=O)C([O])C(=O)OCN(C)C + hydrogen atom ([H]); 467.9
- C-H: COC(=O)C(O)C(=O)O[CH]N(C)C + hydrogen atom ([H]); 406.6
- C-H: [CH2]N(C)COC(=O)C(O)C(=O)OC + hydrogen atom ([H]); 393.8

### COC(=O)C(O)C(=O)OCO

- C-O: methyl radical ([CH3]) + [O]C(=O)C(O)C(=O)OCO; 375.5
- C-O: methoxy radical (C[O]) + O=[C]C(O)C(=O)OCO; 420.0
- C-C: CO[C]=O + O=C([CH]O)OCO; 309.8
- C-O: COC(=O)[CH]C(=O)OCO + hydroxyl radical ([OH]); 375.6
- C-C: COC(=O)[CH]O + O=[C]OCO; 313.8
- C-O: COC(=O)C(O)[C]=O + [O]CO; 412.1
- C-O: COC(=O)C(O)C([O])=O + [CH2]O; 394.2
- C-O: [CH2]OC(=O)C(O)C(=O)OC + hydroxyl radical ([OH]); 422.9
- C-H: [CH2]OC(=O)C(O)C(=O)OCO + hydrogen atom ([H]); 420.8
- C-H: COC(=O)[C](O)C(=O)OCO + hydrogen atom ([H]); 343.4
- O-H: COC(=O)C([O])C(=O)OCO + hydrogen atom ([H]); 466.3
- C-H: COC(=O)C(O)C(=O)O[CH]O + hydrogen atom ([H]); 412.8
- O-H: COC(=O)C(O)C(=O)OC[O] + hydrogen atom ([H]); 450.0

### COC(=O)C(O)C(=O)OCOC(C)=O

- C-O: methyl radical ([CH3]) + CC(=O)OCOC(=O)C(O)C([O])=O; 378.6
- C-O: methoxy radical (C[O]) + CC(=O)OCOC(=O)C(O)[C]=O; 420.1
- C-C: CO[C]=O + CC(=O)OCOC(=O)[CH]O; 316.6
- C-O: COC(=O)[CH]C(=O)OCOC(C)=O + hydroxyl radical ([OH]); 382.0
- C-C: COC(=O)[CH]O + CC(=O)OCO[C]=O; 313.7
- C-O: COC(=O)C(O)[C]=O + CC(=O)OC[O]; 403.9
- C-O: COC(=O)C(O)C([O])=O + [CH2]OC(C)=O; 384.3
- C-O: [CH2]OC(=O)C(O)C(=O)OC + CC([O])=O; 379.6
- C-O: COC(=O)C(O)C(=O)OC[O] + acetyl radical (C[C]=O); 406.9
- C-C: COC(=O)C(O)C(=O)OCO[C]=O + methyl radical ([CH3]); 401.1
- C-H: [CH2]OC(=O)C(O)C(=O)OCOC(C)=O + hydrogen atom ([H]); 423.2
- C-H: COC(=O)[C](O)C(=O)OCOC(C)=O + hydrogen atom ([H]); 348.6
- O-H: COC(=O)C([O])C(=O)OCOC(C)=O + hydrogen atom ([H]); 471.1
- C-H: COC(=O)C(O)C(=O)O[CH]OC(C)=O + hydrogen atom ([H]); 431.0
- C-H: [CH2]C(=O)OCOC(=O)C(O)C(=O)OC + hydrogen atom ([H]); 413.6